Calculated bonds broken and formed (gas phase, 298.15 K, bond dissociation enthalpies in kJ/mol, ±2 kJ/mol)

O=Cc1cnccc1[N+](=O)[O-] + BrBr → O=Cc1cnc(Br)cc1[N+](=O)[O-] + Br
Broken: C-H in O=Cc1cnccc1[N+](=O)[O-] 455.0, Br-Br in BrBr 192.5
Formed: C-Br in O=Cc1cnc(Br)cc1[N+](=O)[O-] 323.2, H-Br in Br 364.7
ΔH = 647.5 - 687.9 = -40.4 kJ/mol